# Enthalpies of isomers, computed (gas phase, 298.15 K)

## C7H10N2O2 (±0.2 kcal/mol)

isomer	ΔH relative to the lowest isomer listed (kcal/mol)
CC(=O)[C@](N)(C#N)C[C@H]1CO1	0.6
CC(=O)[C@](N)(C#N)C[C@@H]1CO1	0.0

## C7H16N2OSi (±0.5 kcal/mol)

isomer	ΔH relative to the lowest isomer listed (kcal/mol)
C[Si](C)(C)[C@](O)(C#N)CCN	9.8
C[Si](C)(C)C[C@](N)(O)CC#N	0.0

## C14H12FN (±0.3 kcal/mol)

isomer	ΔH relative to the lowest isomer listed (kcal/mol)
Fc1ccc(/C=C\Cc2ccncc2)cc1	1.4
Fc1ccc(/C=C/Cc2ccncc2)cc1	0.0

## C7H15NO (±0.19 kcal/mol)

isomer	ΔH relative to the lowest isomer listed (kcal/mol)
CC(C)[C@H]1CO[C@H](N)C1	0.4
CC(C)[C@H]1CO[C@@H](N)C1	0.0

## C7H16N2O (±0.5 kcal/mol)

isomer	ΔH relative to the lowest isomer listed (kcal/mol)
CN(C)N1CC[C@H](CO)C1	54.4
CN1CCO[C@H](N(C)C)C1	41.4
CN(C)[C@H]1CCN(CO)C1	38.8
C[C@H]1CN(N(C)C)CCO1	56.2
CC(C)(C)CNC(=O)CN	0.2
CO[C@H]1CCN(N(C)C)C1	65.1
CC(C)N1CCO[C@H](N)C1	26.3
CC(C)CNC(=O)[C@H](C)N	0.0
CON1CC[C@H](N(C)C)C1	74.8
CCNC(=O)[C@H](N)C(C)C	0.8
CCCNC(=O)[C@H](N)CC	2.1
CNC(=O)[C@H](N)C(C)(C)C	2.0

## C7H12O5 (±0.5 kcal/mol)

isomer	ΔH relative to the lowest isomer listed (kcal/mol)
CC(=O)O[C@H](CCO)CC(=O)O	0.0
CCCOC(=O)[C@H](O)C(=O)OC	18.8
COC(=O)COCOCC(C)=O	41.6
CO[C@](O)(CCC(C)=O)C(=O)O	13.9
COO[C@H]1C[C@H](OC(C)=O)CO1	85.9

## C5H8FNO (±0.18 kcal/mol)

isomer	ΔH relative to the lowest isomer listed (kcal/mol)
NC(=O)[C@H]1C[C@H]1CF	0.7
NC(=O)[C@H]1C[C@@H]1CF	0.0

## C8H11NOS (±0.2 kcal/mol)

isomer	ΔH relative to the lowest isomer listed (kcal/mol)
OCC[C@H]1N[C@@H]1c1cccs1	0.1
OCC[C@H]1N[C@H]1c1cccs1	0.0